Calculated bonds broken and formed (gas phase, 298.15 K, bond dissociation enthalpies in kJ/mol, machine-learned potential, ±2 kJ/mol):

O=C(CCO)OCc1ccccc1 + O → OCCO + O=COCc1ccccc1
Broken: C-C in O=C(CCO)OCc1ccccc1 401.3, O-H in O 496.4
Formed: C-O in OCCO 400.5, C-H in O=COCc1ccccc1 413.2
ΔH = 897.7 - 813.7 = 84.0 kJ/mol